Computed heats of reaction (gas phase, 298.15 K, ±0.03 eV):

{"reaction": "O=C(O)NC(=O)Nc1ccco1 + methylamine, CN ⇌ CNC(=O)NC(=O)Nc1ccco1 + water, O", "type": "condensation of the acid with methylamine", "heat_of_reaction_ev": -0.258}
{"reaction": "N#CC(O)CC(F)F + methane, C ⇌ acetonitrile, CC#N + OCCC(F)F", "type": "exchange of groups with methane", "heat_of_reaction_ev": -0.038}